**Conformers (calculated, gas phase, atoms numbered as in the SMILES, hydrogens last, ±0.4 kJ/mol)**

CCC[C@H](Br)S(C)(=O)=O

conformer: shape | energy above the lowest (kJ/mol)
1: C1-C2-C3-C4 -179°; C2-C3-C4-Br5 -68°; C3-C4-S6-C7 179° | 0.00
2: C1-C2-C3-C4 -59°; C2-C3-C4-Br5 -62°; C3-C4-S6-C7 177° | 0.26
3: C1-C2-C3-C4 -174°; C2-C3-C4-Br5 62°; C3-C4-S6-C7 -170° | 4.08
4: C1-C2-C3-C4 56°; C2-C3-C4-Br5 -173°; C3-C4-S6-C7 169° | 4.79
5: C1-C2-C3-C4 174°; C2-C3-C4-Br5 -171°; C3-C4-S6-C7 170° | 4.82

CCC[C@H](Br)c1ccc(N)cc1

1: C1-C2-C3-C4 179°; C2-C3-C4-Br5 -175°; C3-C4-C6-C7 -128°; C8-C9-N10-H23 -26° | 0.00
2: C1-C2-C3-C4 61°; C2-C3-C4-Br5 -178°; C3-C4-C6-C7 51°; C8-C9-N10-H23 27° | 1.05
3: C1-C2-C3-C4 -179°; C2-C3-C4-Br5 -66°; C3-C4-C6-C7 -131°; C8-C9-N10-H23 -156° | 1.45
4: C1-C2-C3-C4 -56°; C2-C3-C4-Br5 -59°; C3-C4-C6-C7 55°; C8-C9-N10-H23 27° | 1.79
5: C1-C2-C3-C4 -177°; C2-C3-C4-Br5 67°; C3-C4-C6-C7 -98°; C8-C9-N10-H23 -156° | 5.64